Tautomers, computed (gas phase, 298.15 K, machine-learned potential, ±0.4 kcal/mol)

tautomer A	tautomer B	ΔH (A to B) (kcal/mol)	ΔG (A to B) (kcal/mol)
OCC=C(S)Br	OCCC(=S)Br	-4.6	-4.0
NCCC(N)=S	N=C(S)CCN	10.8	10.4
NCC=C(N)S	N=C(S)CCN	-4.9	-4.6
NC(=O)C1C=CC(=O)S1	NC(=O)c1ccc(O)s1	5.1	4.7
NC(O)=C1C=CC(=O)S1	NC(=O)c1ccc(O)s1	-8.5	-8.7
N=C(O)C1=CCC(=O)S1	NC(=O)c1ccc(O)s1	-7.8	-8.2
N=C(O)c1ccc(O)s1	NC(=O)c1ccc(O)s1	-11.5	-12.1
C=CC=C(O)NCO	C=CCC(=O)NCO	-21.0	-21.0
C=CCC(O)=NCO	C=CCC(=O)NCO	-14.8	-14.9
C#CC1=COCC1=O	C#Cc1cocc1O	3.3	3.3
C=CC(O)=CC#N	C=CC(=O)CC#N	-0.7	-1.2